A relaxed molecule, computed positions (Å). Atoms in no particular order

H1: at (0.99, -0.73, 1.58)
C2: at (1.24, -3.29, -1.46)
H3: at (3.69, -1.39, -0.68)
H4: at (-3.45, 0.67, 1.84)
H5: at (-0.23, 1.49, 2.27)
H6: at (1.44, -3.28, -2.54)
C7: at (-0.17, -0.70, -1.68)
H8: at (-1.50, 2.00, 3.42)
C9: at (-2.80, 0.87, 0.99)
C10: at (-0.94, 2.28, 2.52)
H11: at (-0.39, 3.19, 2.73)
C12: at (0.89, -1.69, 1.07)
C13: at (-0.19, 1.49, -0.52)
H14: at (-3.41, 0.80, 0.09)
H15: at (-1.55, 0.84, -2.12)
P16: at (-2.15, 2.58, 1.18)
H17: at (2.01, -3.90, -1.00)
H18: at (2.97, 0.22, -0.71)
H19: at (-2.02, 0.12, 0.95)
Si20: at (1.24, -1.55, -0.76)
H21: at (-1.60, 2.98, -1.15)
C22: at (-0.70, 0.52, -1.52)
H23: at (-0.11, -2.07, 1.24)
H24: at (0.28, -3.78, -1.30)
H25: at (-0.64, -1.31, -2.45)
O26: at (0.84, 1.27, 0.11)
H27: at (-0.33, 3.56, -0.05)
C28: at (-1.00, 2.73, -0.28)
H29: at (3.08, -0.74, -2.19)
C30: at (2.90, -0.78, -1.12)
H31: at (1.59, -2.39, 1.53)

SMILES: CP(C)CC(=O)/C=C\[Si](C)(C)C